Conformers, calculated (isolated molecules, atoms numbered as in the SMILES, hydrogens last, machine-learned potential, ±0.4 kJ/mol):

C=C[C@@H]1CSC[C@@H](OC(F)(F)F)[C@H]1SC

{"conformer": "1", "shape": "C1-C2-C3-C4 -132°; C6-C7-O8-C9 -108°; C7-O8-C9-F10 179°; C7-C13-S14-C15 -89°; C2 on C3 axial; O8 on C7 equatorial; S14 on C13 axial", "relative_energy_kj_per_mol": 0.0}
{"conformer": "2", "shape": "C1-C2-C3-C4 -4°; C6-C7-O8-C9 -108°; C7-O8-C9-F10 -62°; C7-C13-S14-C15 -88°; C2 on C3 axial; O8 on C7 equatorial; S14 on C13 axial", "relative_energy_kj_per_mol": 3.8}
{"conformer": "3", "shape": "C1-C2-C3-C4 -133°; C6-C7-O8-C9 -105°; C7-O8-C9-F10 58°; C7-C13-S14-C15 -152°; C2 on C3 axial; O8 on C7 equatorial; S14 on C13 axial", "relative_energy_kj_per_mol": 5.0}
{"conformer": "4", "shape": "C1-C2-C3-C4 143°; C6-C7-O8-C9 -108°; C7-O8-C9-F10 180°; C7-C13-S14-C15 -152°; C2 on C3 axial; O8 on C7 equatorial; S14 on C13 axial", "relative_energy_kj_per_mol": 8.2}

C=C[C@@H]1CSC[C@@H]1C#C[C@@]12CCCC[C@H]1CCC2

{"conformer": "1", "shape": "C1-C2-C3-C4 -117°; C9 on C10 axial; C18 on C10 equatorial; C16 on C15 equatorial", "relative_energy_kj_per_mol": 0.0}
{"conformer": "2", "shape": "C1-C2-C3-C4 -118°; C9 on C10 axial; C18 on C10 equatorial; C16 on C15 equatorial", "relative_energy_kj_per_mol": 1.7}
{"conformer": "3", "shape": "C1-C2-C3-C4 -117°; C9 on C10 axial; C18 on C10 equatorial; C16 on C15 equatorial", "relative_energy_kj_per_mol": 2.1}
{"conformer": "4", "shape": "C1-C2-C3-C4 -9°; C9 on C10 axial; C18 on C10 equatorial; C16 on C15 equatorial", "relative_energy_kj_per_mol": 3.4}
{"conformer": "5", "shape": "C1-C2-C3-C4 -6°; C9 on C10 axial; C18 on C10 equatorial; C16 on C15 equatorial", "relative_energy_kj_per_mol": 5.6}

C=C[C@@H]1CSC[C@@H]1C#C[C@]12CCCC[C@@H]1CCC2

{"conformer": "1", "shape": "C1-C2-C3-C4 -117°; C9 on C10 axial; C18 on C10 equatorial; C16 on C15 equatorial", "relative_energy_kj_per_mol": 0.0}
{"conformer": "2", "shape": "C1-C2-C3-C4 -116°; C9 on C10 axial; C18 on C10 equatorial; C16 on C15 equatorial", "relative_energy_kj_per_mol": 2.7}
{"conformer": "3", "shape": "C1-C2-C3-C4 -8°; C9 on C10 axial; C18 on C10 equatorial; C16 on C15 equatorial", "relative_energy_kj_per_mol": 3.6}
{"conformer": "4", "shape": "C1-C2-C3-C4 -9°; C9 on C10 axial; C18 on C10 equatorial; C16 on C15 equatorial", "relative_energy_kj_per_mol": 5.1}
{"conformer": "5", "shape": "C1-C2-C3-C4 -129°; C9 on C10 axial; C18 on C10 equatorial; C16 on C15 equatorial", "relative_energy_kj_per_mol": 5.5}

C=C[C@@H]1CSC[C@H]1C#C[C@@]12CCCC[C@H]1CCC2

{"conformer": "1", "shape": "C1-C2-C3-C4 -123°; C9 on C10 axial; C18 on C10 equatorial; C16 on C15 equatorial", "relative_energy_kj_per_mol": 0.0}
{"conformer": "2", "shape": "C1-C2-C3-C4 -131°; C9 on C10 axial; C18 on C10 equatorial; C16 on C15 equatorial", "relative_energy_kj_per_mol": 3.5}
{"conformer": "3", "shape": "C1-C2-C3-C4 -8°; C9 on C10 axial; C18 on C10 equatorial; C16 on C15 equatorial", "relative_energy_kj_per_mol": 3.5}
{"conformer": "4", "shape": "C1-C2-C3-C4 118°; C9 on C10 axial; C18 on C10 equatorial; C16 on C15 equatorial", "relative_energy_kj_per_mol": 4.2}
{"conformer": "5", "shape": "C1-C2-C3-C4 116°; C9 on C10 axial; C18 on C10 equatorial; C16 on C15 equatorial", "relative_energy_kj_per_mol": 4.9}

C=C[C@@H]1CSC[C@@H]2CC[C@H](C)[C@H]21

{"conformer": "1", "shape": "C1-C2-C3-C4 -115°; C2 on C3 equatorial; C8 on C7 equatorial; C10 on C12 equatorial", "relative_energy_kj_per_mol": 0.0}
{"conformer": "2", "shape": "C1-C2-C3-C4 8°; C2 on C3 equatorial; C8 on C7 equatorial; C10 on C12 equatorial", "relative_energy_kj_per_mol": 4.5}
{"conformer": "3", "shape": "C1-C2-C3-C4 -117°", "relative_energy_kj_per_mol": 19.9}
{"conformer": "4", "shape": "C1-C2-C3-C4 113°", "relative_energy_kj_per_mol": 26.1}

C=C[C@@H]1Cc2ccc(C(=O)NC3CCCC3)cc21

{"conformer": "1", "shape": "C1-C2-C3-C4 -131°; C7-C8-C9-O10 20°; C8-C9-N11-C12 176°; C9-N11-C12-C13 -76°", "relative_energy_kj_per_mol": 0.0}
{"conformer": "2", "shape": "C1-C2-C3-C4 -130°; C7-C8-C9-O10 -24°; C8-C9-N11-C12 -178°; C9-N11-C12-C13 74°", "relative_energy_kj_per_mol": 0.2}
{"conformer": "3", "shape": "C1-C2-C3-C4 -130°; C7-C8-C9-O10 -24°; C8-C9-N11-C12 -179°; C9-N11-C12-C13 -82°", "relative_energy_kj_per_mol": 0.7}
{"conformer": "4", "shape": "C1-C2-C3-C4 -131°; C7-C8-C9-O10 154°; C8-C9-N11-C12 -175°; C9-N11-C12-C13 -79°", "relative_energy_kj_per_mol": 0.8}
{"conformer": "5", "shape": "C1-C2-C3-C4 -129°; C7-C8-C9-O10 -157°; C8-C9-N11-C12 175°; C9-N11-C12-C13 -76°", "relative_energy_kj_per_mol": 1.0}